Calculated geometry and vibrations of CC(=O)CC(=O)/C=C\S(C)(=O)=O, C7H10O4S (isolated molecules, Å, at the energy minimum)

Vibrational wavenumbers, cm⁻¹: 29, 39, 63, 78, 109, 124, 133, 178, 220, 237, 294, 331, 348, 407, 443, 464, 470, 518, 562, 591, 684, 721, 772, 796, 825, 874, 895, 973, 985, 988, 989, 1044, 1136, 1171, 1182, 1193, 1246, 1339, 1354, 1362, 1380, 1401, 1444, 1458, 1467, 1473, 1486, 1660, 1759, 1772, 3046, 3055, 3056, 3111, 3120, 3164, 3168, 3172, 3181, 3208
Zero-point energy: 104.0 kcal/mol
Entropy at 298.15 K (vibrations below 60 cm^-1 counted as 60): 487.9 J/(mol K)
Rotational constants (GHz): 1.792, 0.436, 0.423

22
CC(=O)CC(=O)/C=C\S(C)(=O)=O C7H10O4S
C -1.175 -0.874 -0.269
C -0.282 -0.301 0.800
H -3.131 -0.955 -2.219
H -4.467 -0.302 -1.231
O 0.120 -0.960 1.732
C -2.561 -0.255 -0.276
O 1.798 -0.555 -0.995
H 1.481 2.686 0.265
H -3.767 -1.900 -0.883
C 3.353 0.006 1.000
C 1.230 1.634 0.268
C 0.070 1.159 0.715
H 2.662 -0.536 1.642
H 4.132 -0.650 0.618
H -0.694 1.833 1.084
C -3.552 -0.884 -1.216
H -1.250 -1.951 -0.122
H -0.710 -0.706 -1.243
H 3.790 0.860 1.510
O 3.333 1.392 -1.207
S 2.465 0.577 -0.412
O -2.846 0.681 0.438